## Isomers, calculated (isolated molecules, 298.15 K, from a machine-learned potential, ±0.3 kcal/mol)

### C7H12FN3O4S

isomer: relative enthalpy (kcal/mol)
CS(=O)(=O)[C@@H]1[C@@H]2[C@@H](NC[C@H]2[N+](=O)[O-])N[C@@H]1F: 0.0
CS(=O)(=O)[C@@H]1[C@@H]2[C@H](NC[C@@H]2[N+](=O)[O-])N[C@H]1F: 16.4
CS(=O)(=O)[C@@H]1[C@@H]2[C@H](NC[C@@H]2[N+](=O)[O-])N[C@@H]1F: 19.5
CS(=O)(=O)[C@@H]1[C@H]2[C@@H](NC[C@H]2[N+](=O)[O-])N[C@@H]1F: 24.0

### C11H13N9S

Cc1nnc(/N=C(\NN)c2cc(CN)cc3n[nH]nc23)s1: 0.0
Cc1nnc(/N=C(/NN)c2cc(CN)cc3n[nH]nc23)s1: 1.7

### C5H6O

2-methylfuran, Cc1ccco1: 0.0
(2-oxopropyl)acetylene, C#CCC(C)=O: 28.4
C#CCOC=C: 54.7

### C17H30N4O2

CN[C@@]12CCCC[C@@H]1OCC[C@@H]2C(=O)N[C@@H]1NC[C@@H]2CC[C@@H]2N1: 0.0
CN[C@@]12CCCC[C@@H]1OCC[C@H]2C(=O)N[C@H]1NC[C@@H]2CC[C@@H]2N1: 7.0
CN[C@@]12CCCC[C@@H]1OCC[C@H]2C(=O)N[C@@H]1NC[C@@H]2CC[C@H]2N1: 14.2
CN[C@@]12CCCC[C@@H]1OCC[C@H]2C(=O)N[C@H]1NC[C@H]2CC[C@@H]2N1: 16.0